Geometry (computed, isolated molecules, Å, at the energy minimum)

15
C6H5ClN2O
C -1.83 1.25 1.01
O 1.38 -0.32 -2.33
H 2.78 -2.03 -1.14
N -0.64 0.96 -1.04
N -0.03 -0.31 0.89
H 1.40 -2.44 -0.08
H -1.12 0.00 2.61
C -1.59 1.54 -0.33
C 2.03 -1.64 -0.45
C 1.21 -0.62 -1.18
H -2.62 1.74 1.56
C 0.10 0.06 -0.38
H 2.51 -1.19 0.41
C -1.01 0.29 1.58
Cl -2.56 2.71 -1.13

Structure: CC(=O)c1nccc(Cl)n1

26
C10H7N7O2
C 2.32 -1.49 1.73
H 3.76 -1.04 -1.14
C 1.12 -0.83 1.53
H 4.04 -3.21 4.00
C -5.03 1.80 -2.30
N -2.74 1.04 -2.01
N 1.88 -0.32 -0.68
O 1.76 -2.10 3.95
N -1.66 1.71 -1.68
N -3.13 3.21 -1.64
H 0.40 1.81 -1.60
C 0.95 -0.25 0.28
H 0.37 -0.77 2.30
O -1.20 0.62 0.75
C 2.59 -2.14 3.07
H -0.25 0.29 -2.20
H -7.22 1.50 -2.78
N 3.78 -2.75 3.15
N 3.27 -1.57 0.79
C -3.66 2.01 -1.99
C 3.00 -0.98 -0.37
H 4.40 -2.74 2.36
C -6.19 1.65 -2.56
C -0.38 1.07 -1.46
C -0.31 0.49 -0.06
N -1.86 2.99 -1.44

Structure: C#Cc1nnn(CC(=O)c2cc(C(N)=O)ncn2)n1

19
C6H9ClO2S
Cl 0.02 -3.62 -3.45
H 0.93 -1.99 -2.02
C -0.01 1.61 1.22
C -0.64 1.20 0.10
C -1.21 -1.73 -2.00
H -2.05 -1.79 -2.69
O -1.23 -0.38 -1.50
H -1.21 1.89 -0.49
H 2.08 1.46 4.18
C 1.44 1.94 3.45
H -0.09 2.65 1.50
C -0.56 -0.19 -0.34
C 0.09 -2.00 -2.71
H 2.00 2.72 2.95
H 0.25 -1.28 -3.51
H 0.57 2.35 3.95
S 0.95 0.64 2.28
O 0.03 -1.07 0.25
H -1.35 -2.43 -1.18

Structure: CS/C=C\C(=O)OCCCl